## Electron affinities of radicals (calculated, gas phase, 298.15 K, ±3 kJ/mol)

radical	anion	electron affinity (kJ/mol)
CCc1c(C#N)cnc2nc(CSC3=CC=C(C)[N]3)oc12	CCc1c(C#N)cnc2nc(CSc3ccc(C)[n-]3)oc12	276
CCc1c(C(=O)[N]c2c[nH]c(C(C)=O)n2)cccc1C(C)(C)C	CCc1c(C(=O)[N-]c2c[nH]c(C(C)=O)n2)cccc1C(C)(C)C	291
CCc1c(C(=O)NC2=C[N]C(C(C)=O)=N2)cccc1C(C)(C)C	CCc1c(C(=O)Nc2c[n-]c(C(C)=O)n2)cccc1C(C)(C)C	299
[CH2]C(=O)c1nc(NC(=O)c2cccc(C(C)(C)C)c2CC)c[nH]1	[CH2-]C(=O)c1nc(NC(=O)c2cccc(C(C)(C)C)c2CC)c[nH]1	229
CCc1c(C(F)(F)F)cc2c(c1CCc1ccccc1)=N[N]N=2	CCc1c(C(F)(F)F)cc2n[n-]nc2c1CCc1ccccc1	378
CCc1c([CH]C(=O)n2cncn2)ncnc1SC	CCc1c([CH-]C(=O)n2cncn2)ncnc1SC	312
CCc1c(CC[O])ncc(C#CO)c1C(=O)OC	CCc1c(CC[O-])ncc(C#CO)c1C(=O)OC	221
CCc1c(CCO)ncc(C#C[O])c1C(=O)OC	CCc1c(CCO)ncc(C#C[O-])c1C(=O)OC	290
CCc1c(F)c(C)cc(F)c1[N]C(=O)c1ccccc1	CCc1c(F)c(C)cc(F)c1[N-]C(=O)c1ccccc1	288
CCc1c(F)c([N][Si](C)(C)C)cc2ncncc12	CCc1c(F)c([N-][Si](C)(C)C)cc2ncncc12	283
CCc1c(F)c(S([NH])(=O)=O)cc(B(O)O)c1NC(C)=O	CCc1c(F)c(S([NH-])(=O)=O)cc(B(O)O)c1NC(C)=O	354
CCc1c(F)c(S(N)(=O)=O)cc(B([O])O)c1NC(C)=O	CCc1c(F)c(S(N)(=O)=O)cc(B([O-])O)c1NC(C)=O	424
CCc1c(F)c(S(N)(=O)=O)cc(B(O)O)c1[N]C(C)=O	CCc1c(F)c(S(N)(=O)=O)cc(B(O)O)c1[N-]C(C)=O	365
[CH2]C(=O)Nc1c(B(O)O)cc(S(N)(=O)=O)c(F)c1CC	[CH2-]C(=O)Nc1c(B(O)O)cc(S(N)(=O)=O)c(F)c1CC	230
CCc1c([N]OC(N)=O)sc(C#N)c1OCO	CCc1c([N-]OC(N)=O)sc(C#N)c1OCO	259
CCc1c(NOC([NH])=O)sc(C#N)c1OCO	CCc1c(NOC([NH-])=O)sc(C#N)c1OCO	384